Electron affinities of radicals (computed, gas phase, 298.15 K, machine-learned potential, ±0.02 eV)

radical	anion	electron affinity (eV)
CC(CN)O[O]	CC(CN)O[O-]	1.504
COC(=O)N1CCO[C](S(C)(=O)=O)C1	COC(=O)N1CCO[C-](S(C)(=O)=O)C1	2.002